Geometry, calculated (gas phase, Å, at the energy minimum)

19
C6H8BNO3
H 1.7707 2.4801 -1.4152
H -1.6194 -0.8683 -0.3301
C -0.1942 1.7397 -0.9971
H -1.6117 2.6941 -2.2255
H -2.0813 1.0125 -1.6250
H 0.4706 3.6666 -1.6358
O 1.3290 -0.7590 1.0286
C 0.1403 0.5436 -0.2166
N 1.3066 0.4662 0.3858
C 0.1576 -1.4094 0.8013
O 1.0037 -3.3566 2.2072
H 1.0182 3.2042 -0.0134
B 0.0085 -2.8174 1.4572
C 0.8216 2.8410 -1.0215
O -1.1488 -3.4925 1.2569
H 1.7701 -2.7833 2.2754
C -0.6316 -0.6323 0.0200
H -1.1506 -4.3452 1.6968
C -1.3595 1.8160 -1.6490
SMILES: C=C(C)c1cc(B(O)O)on1

18
C9H8O
C 1.3249 -1.4693 0.6375
C -0.7531 1.5002 0.5915
C 0.7067 -2.1543 -1.6116
C 0.4881 -0.3597 0.4981
C -0.1315 -1.0577 -1.7705
C 0.1128 0.7608 1.3226
C -1.4841 2.7577 0.8653
H -2.5588 2.6052 0.7753
H 2.0667 -3.2205 -0.3389
H -0.6896 -0.8879 -2.6790
H -1.1949 3.5330 0.1569
C 1.4238 -2.3564 -0.4243
H -1.2612 3.1015 1.8717
H 0.4436 0.9871 2.3210
H 1.8821 -1.6343 1.5488
C -0.2126 -0.1870 -0.6981
O -0.9712 0.9461 -0.6469
H 0.8081 -2.8645 -2.4195
SMILES: Cc1cc2ccccc2o1

16
C7H3N5O
N 1.5808 0.4775 -0.7963
N 1.1750 1.0412 -4.1308
C 0.9300 0.7760 -3.0320
N -2.6239 0.0601 -3.1173
H 1.8588 -0.1211 2.6476
C -0.1201 -0.4706 2.3068
C -1.7787 0.0819 -2.3272
C -0.7423 0.1052 -1.3398
C 0.5813 0.4423 -1.6779
C 0.0960 -0.1440 0.8503
H 0.9163 -0.5935 4.0440
O -1.2275 -0.7851 2.6984
H -1.9666 -0.4737 0.3546
N 1.3289 0.1824 0.4706
C -0.9908 -0.2008 -0.0180
N 0.9831 -0.3778 3.0670
SMILES: N#Cc1cc(C(N)=O)nnc1C#N

30
C12H15NO2
C 0.8616 -1.9174 0.8106
H 0.6123 -4.4227 -0.2411
C -4.4555 2.9472 -0.2904
C -0.1168 2.9452 -0.7612
H -0.1840 -1.9936 0.5259
H 2.5499 -0.7044 0.9487
O -2.3359 1.9913 -0.5748
C -2.9978 3.0057 0.0506
H -1.1686 -0.0709 0.3612
H -4.5807 3.0565 -1.3657
C 0.9137 0.5142 0.2125
C 1.7622 1.5673 -0.1344
C -0.9567 1.9006 -0.3978
H 2.8314 1.4397 -0.0300
O -2.4701 3.8113 0.7629
H 1.9247 3.5688 -0.8866
C 1.4962 -0.7457 0.6914
H 2.0405 -5.1260 0.5132
H 2.1550 -2.8219 -1.2807
C -0.4669 0.7025 0.0836
H 2.5852 -4.3401 -1.6738
C 1.5171 -3.1834 1.2632
N 2.5198 -3.6882 -0.9046
C 1.2517 2.7670 -0.6188
C 1.6215 -4.1969 0.1271
H -4.9779 3.7410 0.2307
H 0.9375 -3.6274 2.0761
H 2.5189 -2.9709 1.6379
H -0.5280 3.8729 -1.1279
H -4.8606 1.9783 -0.0078
SMILES: CC(=O)Oc1cccc(/C=C/CCN)c1

26
C8H16OSi
H -2.4663 1.1943 0.6245
C 2.1682 -1.3954 0.9852
H 2.1009 -0.5738 1.6997
H -1.6989 -1.3224 -0.0613
H 0.1265 -2.7333 -2.1984
O -2.3317 3.2378 0.3279
H 0.8739 -3.7116 -0.9382
C 0.8791 0.2823 -1.2242
H -1.1194 4.1034 -1.0433
Si 0.7738 -1.3330 -0.2572
H -3.4210 2.2492 1.7010
C -0.8642 -1.4245 0.6340
H 1.8780 -2.7196 -1.9942
H 2.1414 -2.3277 1.5515
C -2.4707 2.1264 1.1923
H 1.6146 1.6670 0.3351
H -0.9735 -2.3805 1.1484
H -0.9485 -0.6316 1.3781
H -1.6572 2.0985 1.9199
C 0.7883 1.5008 -0.3520
H 0.0877 0.3035 -1.9761
C -1.1727 3.2432 -0.3917
C -0.2125 2.3493 -0.3388
C 0.9283 -2.7544 -1.4589
H 1.8356 0.2861 -1.7569
H 3.1403 -1.3341 0.4934
SMILES: COC=C=CC[Si](C)(C)C

17
C4H9NOS2
O -0.5435 1.3824 0.4039
H -1.4322 -1.5918 1.2539
S -1.2683 -0.4650 -1.3507
S 0.9136 -1.2506 1.6608
H 0.6747 1.3453 -2.0387
C -0.4493 2.3461 -0.7010
N 0.6940 2.2070 -1.5136
H -1.3512 2.2368 -1.2960
H 2.0593 -2.9762 0.5553
H 0.3241 -3.3414 0.6204
H 1.5517 2.2740 -0.9875
H -1.0825 -0.1356 2.2269
H -0.4365 3.2951 -0.1769
C -0.7921 -0.7199 1.3555
H 0.9449 -2.1755 -0.5726
C -0.8676 0.1316 0.1237
C 1.0607 -2.5623 0.4366
SMILES: CSCC(=S)OCN